Reaction enthalpies from bond strengths, calculated (gas phase, 298.15 K, bond dissociation enthalpies in kJ/mol, ±1.9 kJ/mol):

CC(=O)ONCO + Cl -> CC(=O)Cl + OCNO; broken C-O in CC(=O)ONCO 294.1, Cl-H in Cl 431.1; formed C-Cl in CC(=O)Cl 352.4, O-H in OCNO 325.9; ΔH 725.2 - 678.3 = 46.9 kJ/mol